Calculated positions (Å) and forces (eV/Å, ±0.009), distorted molecules. Atoms in the order of the SMILES, hydrogens last

# C[Si](C)(C)/C=C/COC(F)(F)F

Energy above the relaxed shape: 5.851 eV

| atom | x (Å) | y (Å) | z (Å) | Fx (eV/Å) | Fy (eV/Å) | Fz (eV/Å) |
| --- | --- | --- | --- | --- | --- | --- |
| C1 | 0.131 | 2.408 | -1.131 | 0.528 | -2.355 | -3.239 |
| Si2 | -1.076 | 0.748 | -1.199 | -0.729 | 7.339 | 2.908 |
| C3 | -2.800 | 1.592 | -0.768 | 7.282 | -9.381 | 9.202 |
| C4 | -1.261 | 0.212 | -2.812 | 2.451 | -0.702 | -4.870 |
| C5 | -0.544 | -0.371 | 0.121 | -0.287 | -2.324 | -0.605 |
| C6 | 0.566 | -0.348 | 0.875 | -0.317 | 1.692 | -1.352 |
| C7 | 0.904 | -1.397 | 1.833 | 2.008 | 2.405 | 1.053 |
| O8 | 2.292 | -1.788 | 1.705 | -9.093 | 12.967 | -12.324 |
| C9 | 2.751 | -2.531 | 2.393 | 8.836 | -4.086 | 11.393 |
| F10 | 2.259 | -3.643 | 2.484 | -3.155 | -6.116 | 1.729 |
| F11 | 3.993 | -2.659 | 2.098 | 3.698 | -0.839 | -0.076 |
| F12 | 2.793 | -1.854 | 3.769 | -0.230 | -1.761 | -0.907 |
| H13 | 1.122 | 1.890 | -1.345 | -0.649 | 0.888 | 0.196 |
| H14 | 0.027 | 3.225 | -1.969 | -0.165 | -1.623 | 1.843 |
| H15 | 0.200 | 2.769 | -0.149 | -0.098 | 0.871 | 1.204 |
| H16 | -2.666 | 2.063 | 0.270 | 0.156 | -0.871 | -0.874 |
| H17 | -3.040 | 2.313 | -1.195 | -4.023 | 10.858 | -7.984 |
| H18 | -3.477 | 0.859 | -0.586 | -2.573 | -1.875 | 0.023 |
| H19 | -1.348 | 0.920 | -3.693 | -0.699 | -0.199 | 1.610 |
| H20 | -0.267 | -0.183 | -3.162 | -0.763 | -0.602 | 0.457 |
| H21 | -2.008 | -0.532 | -2.851 | -0.758 | -1.047 | -0.531 |
| H22 | -1.141 | -1.321 | 0.043 | 0.566 | 0.586 | 0.694 |
| H23 | 1.152 | 0.595 | 0.801 | -0.064 | -0.986 | 0.454 |
| H24 | 0.327 | -2.216 | 1.736 | -1.969 | -2.759 | -0.443 |
| H25 | 0.803 | -0.984 | 2.826 | 0.044 | -0.086 | 0.438 |

# COc1ccc([C@@H]2CO2)[nH]1

Energy above the relaxed shape: 8.480 eV

| atom | x (Å) | y (Å) | z (Å) | Fx (eV/Å) | Fy (eV/Å) | Fz (eV/Å) |
| --- | --- | --- | --- | --- | --- | --- |
| C1 | 2.278 | -1.252 | -2.137 | 10.474 | -1.315 | -1.287 |
| O2 | 1.504 | -1.713 | -1.189 | -3.970 | 3.494 | 2.156 |
| C3 | 0.843 | -0.512 | -0.792 | -5.369 | -4.065 | 4.618 |
| C4 | 0.876 | 0.773 | -1.015 | -1.468 | 4.705 | 1.809 |
| C5 | -0.036 | 1.683 | -0.192 | -3.303 | -5.473 | 0.917 |
| C6 | -1.004 | 0.740 | 0.481 | 17.826 | -1.328 | -13.606 |
| C7 | -1.858 | 0.642 | 1.320 | -16.343 | 4.850 | 11.300 |
| C8 | -2.097 | 0.098 | 2.655 | 7.285 | -5.122 | -4.768 |
| O9 | -2.686 | -0.471 | 1.425 | -0.323 | -0.739 | 1.451 |
| N10 | -0.354 | -0.675 | 0.127 | 0.240 | -0.173 | 0.020 |
| H11 | 3.037 | -2.135 | -2.331 | -1.838 | 1.420 | -0.639 |
| H12 | 2.021 | -0.717 | -3.028 | -1.091 | 0.071 | -0.144 |
| H13 | 3.423 | -0.535 | -1.651 | -3.433 | -1.165 | -0.953 |
| H14 | 1.418 | 1.361 | -1.621 | 2.517 | 1.056 | -2.295 |
| H15 | -0.372 | 2.714 | -0.259 | 0.873 | -0.092 | -0.417 |
| H16 | -2.687 | 1.685 | 1.420 | 2.377 | -2.072 | -1.040 |
| H17 | -2.578 | 0.282 | 3.468 | -3.747 | 2.086 | 4.201 |
| H18 | -1.114 | -0.501 | 2.898 | -1.968 | 0.665 | -0.048 |
| H19 | -0.746 | -1.649 | 0.512 | 1.263 | 3.197 | -1.276 |

# O=N[C@@H](COc1ccccc1)c1ccc(Cl)cc1

Energy above the relaxed shape: 2.438 eV

| atom | x (Å) | y (Å) | z (Å) | Fx (eV/Å) | Fy (eV/Å) | Fz (eV/Å) |
| --- | --- | --- | --- | --- | --- | --- |
| O1 | 1.343 | -1.867 | -2.504 | 1.117 | 0.131 | -1.018 |
| N2 | 0.614 | -1.810 | -1.570 | -1.556 | -0.582 | 0.557 |
| C3 | 1.048 | -0.985 | -0.456 | 0.875 | 1.223 | 1.176 |
| C4 | 0.011 | 0.125 | -0.251 | 3.294 | 0.349 | 2.575 |
| O5 | 0.051 | 0.932 | -1.326 | -0.656 | 2.118 | -1.649 |
| C6 | -0.859 | 2.001 | -1.331 | 2.102 | -0.417 | -2.872 |
| C7 | -0.762 | 2.775 | -2.572 | -4.078 | 1.915 | 3.144 |
| C8 | -1.685 | 3.839 | -2.770 | 0.520 | -5.857 | 8.407 |
| C9 | -2.608 | 4.037 | -1.636 | -1.011 | 5.138 | -3.863 |
| C10 | -2.618 | 3.389 | -0.474 | 2.501 | -2.849 | -0.633 |
| C11 | -1.725 | 2.260 | -0.339 | -1.559 | 0.410 | 1.767 |
| C12 | 1.133 | -1.878 | 0.804 | 6.802 | 4.042 | -2.198 |
| C13 | 0.174 | -2.614 | 1.231 | -4.606 | -2.147 | 0.516 |
| C14 | 0.325 | -3.454 | 2.334 | 0.370 | 0.212 | -0.038 |
| C15 | 1.508 | -3.514 | 3.005 | 0.897 | 1.517 | -1.648 |
| Cl16 | 1.690 | -4.583 | 4.288 | 0.340 | -0.601 | 0.929 |
| C17 | 2.608 | -2.709 | 2.525 | -0.686 | -0.794 | 0.586 |
| C18 | 2.480 | -1.893 | 1.446 | -3.133 | -0.506 | -0.894 |
| H19 | 2.012 | -0.435 | -0.689 | -0.800 | -1.009 | 0.233 |
| H20 | 0.303 | 0.678 | 0.724 | -0.328 | -0.714 | -1.282 |
| H21 | -0.910 | -0.268 | -0.096 | -3.029 | -1.383 | 0.456 |
| H22 | -0.144 | 2.520 | -3.320 | 2.381 | -1.133 | -2.202 |
| H23 | -1.785 | 4.361 | -3.565 | -0.383 | 3.403 | -5.237 |
| H24 | -3.295 | 5.042 | -1.812 | 1.492 | -2.797 | 0.744 |
| H25 | -3.218 | 3.589 | 0.329 | -1.610 | 0.756 | 1.591 |
| H26 | -1.816 | 1.614 | 0.573 | 0.283 | 0.791 | -1.038 |
| H27 | -0.784 | -2.562 | 0.669 | 0.632 | -0.366 | 0.676 |
| H28 | -0.456 | -4.084 | 2.617 | -1.170 | -0.814 | 0.490 |
| H29 | 3.548 | -2.813 | 2.991 | 0.859 | -0.093 | 0.622 |
| H30 | 3.282 | -1.322 | 1.013 | 0.141 | 0.056 | 0.104 |

# CC(=O)O/C=C\C=C\Oc1ccccc1

Energy above the relaxed shape: 10.076 eV

| atom | x (Å) | y (Å) | z (Å) | Fx (eV/Å) | Fy (eV/Å) | Fz (eV/Å) |
| --- | --- | --- | --- | --- | --- | --- |
| C1 | -3.480 | -3.385 | -2.961 | 0.985 | 2.473 | 5.841 |
| C2 | -3.634 | -1.748 | -2.988 | 2.492 | -4.757 | 1.242 |
| O3 | -4.337 | -1.167 | -3.718 | -1.807 | 1.675 | -1.413 |
| O4 | -2.730 | -1.260 | -2.150 | 0.433 | 2.289 | 0.915 |
| C5 | -2.651 | 0.289 | -2.082 | 5.404 | -9.177 | 5.902 |
| C6 | -1.828 | 0.677 | -1.178 | -2.304 | 3.392 | -2.988 |
| C7 | -1.003 | 0.139 | -0.323 | 3.714 | -10.140 | 3.629 |
| C8 | -0.139 | 0.740 | 0.455 | 1.983 | -3.754 | 2.243 |
| O9 | 0.694 | 0.293 | 1.570 | -12.429 | -4.928 | -3.464 |
| C10 | 1.814 | 0.507 | 1.844 | 12.502 | 7.130 | -0.659 |
| C11 | 2.413 | 0.237 | 3.104 | -14.010 | -6.233 | -5.326 |
| C12 | 3.403 | 0.832 | 3.421 | 14.999 | 5.426 | 10.103 |
| C13 | 4.339 | 1.705 | 2.797 | -5.684 | -0.609 | -2.946 |
| C14 | 3.667 | 2.119 | 1.530 | 7.119 | 0.961 | 2.432 |
| C15 | 2.630 | 1.572 | 0.981 | -6.009 | -4.568 | -0.607 |
| H16 | -2.509 | -3.728 | -3.276 | 0.163 | 0.090 | -0.062 |
| H17 | -4.251 | -3.729 | -3.478 | -2.988 | -1.661 | -2.608 |
| H18 | -3.719 | -3.831 | -1.762 | 1.006 | 1.544 | -3.421 |
| H19 | -3.271 | 0.458 | -2.707 | -7.322 | 4.302 | -7.688 |
| H20 | -1.703 | 1.664 | -1.324 | 0.259 | 3.978 | 0.162 |
| H21 | -0.975 | -1.201 | -0.358 | -0.124 | 4.195 | 0.462 |
| H22 | -0.023 | 1.684 | 0.512 | 0.335 | 6.778 | -0.226 |
| H23 | 1.583 | -0.280 | 3.652 | 1.669 | 0.086 | 0.623 |
| H24 | 3.774 | 0.578 | 4.676 | -0.999 | 0.630 | -3.464 |
| H25 | 5.221 | 2.191 | 3.121 | 0.395 | -0.020 | 0.623 |
| H26 | 4.404 | 2.690 | 0.979 | -0.648 | 0.706 | -0.639 |
| H27 | 2.204 | 1.724 | -0.057 | 0.870 | 0.191 | 1.335 |